Computed conformers (isolated molecules, atoms numbered as in the SMILES, hydrogens last, ±0.1 kcal/mol)

C[C@@H]([C@H]1OCS[C@@H]1OC(F)(F)F)N1CCOC1:

conformer	shape	relative energy (kcal/mol)
1	C1-C2-C3-O4 62°; S6-C7-O8-C9 93°; C7-O8-C9-F10 -176°; C1-C2-N13-C14 -42°	0.00
2	C1-C2-C3-O4 -58°; S6-C7-O8-C9 92°; C7-O8-C9-F10 64°; C1-C2-N13-C14 57°	1.20
3	C1-C2-C3-O4 -63°; S6-C7-O8-C9 148°; C7-O8-C9-F10 -172°; C1-C2-N13-C14 43°	2.99
4	C1-C2-C3-O4 -165°; S6-C7-O8-C9 96°; C7-O8-C9-F10 64°; C1-C2-N13-C14 169°	3.76

C[C@@H](/C=C/[C@]1([N+](=O)[O-])COC[C@@H]1F)c1ccc(Cl)cn1:

conformer	shape	relative energy (kcal/mol)
1	C1-C2-C3-C4 -118°; C3-C4-C5-N6 98°; C4-C5-N6-O7 105°; C1-C2-C14-C15 120°	0.00
2	C1-C2-C3-C4 6°; C3-C4-C5-N6 110°; C4-C5-N6-O7 -71°; C1-C2-C14-C15 -87°	0.19
3	C1-C2-C3-C4 9°; C3-C4-C5-N6 11°; C4-C5-N6-O7 -79°; C1-C2-C14-C15 127°	0.48
4	C1-C2-C3-C4 -126°; C3-C4-C5-N6 -3°; C4-C5-N6-O7 101°; C1-C2-C14-C15 -62°	0.77
5	C1-C2-C3-C4 -119°; C3-C4-C5-N6 -54°; C4-C5-N6-O7 108°; C1-C2-C14-C15 119°	0.99

C[C@@H](/C=C/[C@]1([N+](=O)[O-])COC[C@H]1F)c1ccc(Cl)cn1:

conformer	shape	relative energy (kcal/mol)
1	C1-C2-C3-C4 3°; C3-C4-C5-N6 140°; C4-C5-N6-O7 65°; C1-C2-C14-C15 109°	0.00
2	C1-C2-C3-C4 -115°; C3-C4-C5-N6 136°; C4-C5-N6-O7 -113°; C1-C2-C14-C15 119°	0.07
3	C1-C2-C3-C4 5°; C3-C4-C5-N6 141°; C4-C5-N6-O7 -113°; C1-C2-C14-C15 -72°	0.94
4	C1-C2-C3-C4 123°; C3-C4-C5-N6 137°; C4-C5-N6-O7 65°; C1-C2-C14-C15 135°	1.09